Reaction enthalpies from bond strengths, calculated (isolated molecules, 298.15 K, bond dissociation enthalpies in kcal/mol, from a machine-learned potential, ±0.5 kcal/mol)

CCC(O)C(=O)OCN + CCl (chloromethane) -> C (methane) + CC(Cl)C(O)C(=O)OCN
Broken: H-C in CCC(O)C(=O)OCN 101.5, C-Cl in CCl (chloromethane) 83.6
Formed: H-C in C (methane) 104.7, C-Cl in CC(Cl)C(O)C(=O)OCN 85.7
ΔH = 185.1 - 190.4 = -5.3 kcal/mol

CC(C)(C)C(Cl)Cc1ccncc1 + N (ammonia) -> CN (methylamine) + CC(C)C(Cl)Cc1ccncc1
Broken: C-C in CC(C)(C)C(Cl)Cc1ccncc1 84.4, N-H in N (ammonia) 107.2
Formed: C-N in CN (methylamine) 84.2, C-H in CC(C)C(Cl)Cc1ccncc1 95.3
ΔH = 191.6 - 179.5 = 12.1 kcal/mol

NCc1cc(C(=O)O)no1 + O (water) -> NCc1cc(O)no1 + O=CO (formic acid)
Broken: C-C in NCc1cc(C(=O)O)no1 107.0, O-H in O (water) 118.6
Formed: C-O in NCc1cc(O)no1 117.1, C-H in O=CO (formic acid) 98.4
ΔH = 225.6 - 215.5 = 10.1 kcal/mol